Computed bond lengths and angles (gas phase, atoms numbered as in the SMILES, hydrogens last)

C[C@H]1NCC[C@H]1P(C)C:

bond: length (Å)
C1-C2: 1.521
C2-N3: 1.470
N3-C4: 1.473
C4-C5: 1.551
C5-C6: 1.537
C6-P7: 1.843
P7-C8: 1.838
P7-C9: 1.839
C6-C2: 1.544
C1-H10: 1.088
C1-H11: 1.090
C1-H12: 1.090
C2-H13: 1.091
N3-H14: 1.012
C4-H15: 1.088
C4-H16: 1.089
C5-H17: 1.091
C5-H18: 1.088
C6-H19: 1.097
C8-H20: 1.090
C8-H21: 1.092
C8-H22: 1.089
C9-H23: 1.090
C9-H24: 1.092
C9-H25: 1.090

angle: value (degrees)
C1-C2-N3: 109.8
C1-C2-C6: 113.6
N3-C2-C6: 104.0
C2-N3-C4: 105.7
N3-C4-C5: 107.5
C4-C5-C6: 104.3
C5-C6-P7: 113.2
C5-C6-C2: 102.6
P7-C6-C2: 116.6
C6-P7-C8: 98.9
C6-P7-C9: 99.1
C8-P7-C9: 98.7

C[C@H]1NCC[C@H]2C(NN)(NN)CS[C@@]12C(F)F:

bond: length (Å)
C1-C2: 1.518
C2-N3: 1.456
N3-C4: 1.465
C4-C5: 1.533
C5-C6: 1.534
C6-C7: 1.547
C7-N8: 1.460
N8-N9: 1.428
C7-N10: 1.460
N10-N11: 1.431
C7-C12: 1.532
C12-S13: 1.798
S13-C14: 1.830
C14-C15: 1.523
C15-F16: 1.356
C15-F17: 1.368
C14-C2: 1.546
C14-C6: 1.564
C1-H18: 1.090
C1-H19: 1.089
C1-H20: 1.089
C2-H21: 1.099
N3-H22: 1.011
C4-H23: 1.088
C4-H24: 1.096
C5-H25: 1.087
C5-H26: 1.090
C6-H27: 1.091
N8-H28: 1.013
N9-H29: 1.010
N9-H30: 1.017
N10-H31: 1.018
N11-H32: 1.015
N11-H33: 1.010
C12-H34: 1.088
C12-H35: 1.088
C15-H36: 1.089

angle: value (degrees)
C1-C2-N3: 109.8
C1-C2-C14: 114.1
N3-C2-C14: 107.3
C2-N3-C4: 112.0
N3-C4-C5: 109.8
C4-C5-C6: 115.2
C5-C6-C7: 118.8
C5-C6-C14: 110.2
C7-C6-C14: 109.5
C6-C7-N8: 112.2
C6-C7-N10: 109.7
C6-C7-C12: 104.3
N8-C7-N10: 111.1
N8-C7-C12: 105.8